## Enthalpies of homolysis (computed, isolated molecules, 298.15 K, machine-learned potential, ±2 kJ/mol)

### c1ccc(-n2cccc2)cc1

bond	radicals formed	enthalpy of homolysis (kJ/mol)
C-N	[c]1ccccc1 (phenyl radical) + C1=C[N]C=C1	397
C-H	[c]1cccc(-n2cccc2)c1 + [H] (hydrogen atom)	472
C-H	[c]1ccc(-n2cccc2)cc1 + [H] (hydrogen atom)	475
C-H	[c]1ccccc1-n1cccc1 + [H] (hydrogen atom)	475
C-H	[c]1ccn(-c2ccccc2)c1 + [H] (hydrogen atom)	499
C-H	[c]1cccn1-c1ccccc1 + [H] (hydrogen atom)	501

### c1ccc(On2cccc2)cc1

bond	radicals formed	enthalpy of homolysis (kJ/mol)
N-O	[O]c1ccccc1 (phenoxy radical) + C1=C[N]C=C1	106
C-O	[c]1ccccc1 (phenyl radical) + [O]n1cccc1	306
C-H	[c]1cccc(On2cccc2)c1 + [H] (hydrogen atom)	472
C-H	[c]1ccc(On2cccc2)cc1 + [H] (hydrogen atom)	476
C-H	[c]1ccccc1On1cccc1 + [H] (hydrogen atom)	481
C-H	[c]1ccn(Oc2ccccc2)c1 + [H] (hydrogen atom)	499
C-H	[c]1cccn1Oc1ccccc1 + [H] (hydrogen atom)	509